**Calculated deprotonation enthalpies (gas phase, 298.15 K, from a machine-learned potential, ±0.6 kcal/mol)**

CS(=O)(=O)c1ccc2cc(F)oc2c1

| ion formed | atom | deprotonation enthalpy (kcal/mol) |
| --- | --- | --- |
| [CH2-]S(=O)(=O)c1ccc2cc(F)oc2c1 | C | 360.9 |

CS(=O)(=O)c1ccc2cc(O)oc2c1

| ion formed | atom | deprotonation enthalpy (kcal/mol) |
| --- | --- | --- |
| CS(=O)(=O)c1ccc2cc([O-])oc2c1 | O | 314.7 |
| [CH2-]S(=O)(=O)c1ccc2cc(O)oc2c1 | C | 363.6 |

CS(=O)(=O)c1ccc2cc(S(C)(=O)=O)oc2c1

| ion formed | atom | deprotonation enthalpy (kcal/mol) |
| --- | --- | --- |
| [CH2-]S(=O)(=O)c1cc2ccc(S(C)(=O)=O)cc2o1 | C | 349.2 |
| [CH2-]S(=O)(=O)c1ccc2cc(S(C)(=O)=O)oc2c1 | C | 355.3 |

CS(=O)(=O)c1ccc2cc([N+](=O)[O-])oc2c1

| ion formed | atom | deprotonation enthalpy (kcal/mol) |
| --- | --- | --- |
| [CH2-]S(=O)(=O)c1ccc2cc([N+](=O)[O-])oc2c1 | C | 352.6 |

CS(=O)(=O)c1ccc2ccoc2c1

| ion formed | atom | deprotonation enthalpy (kcal/mol) |
| --- | --- | --- |
| [CH2-]S(=O)(=O)c1ccc2ccoc2c1 | C | 362.8 |